Geometry (computed, isolated molecules, Å, at the energy minimum)

22
C8H11ClO2
C -0.178 0.180 -2.222
O 0.572 -1.677 1.762
C 1.411 -0.732 1.120
H 1.339 -0.831 0.034
C -1.068 -1.738 -1.528
Cl -2.350 2.236 -0.050
H -0.453 2.094 1.966
H -1.458 -2.719 -1.333
C -0.433 -1.181 -2.586
O -1.228 -0.825 -0.529
H -0.283 -1.640 1.326
C 1.128 0.697 1.568
H 0.309 0.938 -2.809
C -0.311 1.181 1.390
C -0.696 1.496 -0.049
H 1.365 0.762 2.631
H -0.045 2.264 -0.460
H 2.430 -0.993 1.402
H -1.011 0.449 1.794
H -0.180 -1.673 -3.507
H 1.816 1.371 1.048
C -0.675 0.342 -0.970

Structure: OCCC[C@H](Cl)c1ccco1

9
C2H4Cl2S
H 0.920 0.951 0.721
C -0.762 0.309 -0.461
S 1.212 -1.434 0.484
Cl -0.636 -0.016 2.176
H 1.706 -1.131 -0.724
C 0.257 0.095 0.638
Cl 0.060 0.609 -2.013
H -1.391 -0.568 -0.577
H -1.366 1.185 -0.243

Structure: S[C@H](Cl)CCl

18
C7H8ClNS
Cl -2.329 1.884 -0.075
H -0.325 -0.151 2.232
H 2.021 1.267 -2.493
H 0.613 2.072 -0.624
C -0.460 0.538 1.397
H 0.470 -1.970 0.796
H -0.173 1.536 1.731
C 1.655 0.570 -1.749
N 2.012 -0.706 -1.916
H -2.499 0.835 1.999
C 0.408 0.113 0.249
C 0.865 1.024 -0.700
H -1.864 -1.183 -0.469
H 1.876 -2.604 -1.141
C 1.575 -1.574 -1.001
C -1.960 0.570 1.093
C 0.784 -1.219 0.085
S -2.669 -1.001 0.585

Structure: S[C@H](Cl)Cc1ccncc1

21
C8H10Cl2Si
H -0.521 0.667 -2.249
C -2.173 -0.199 1.249
H 1.324 1.627 0.972
H -1.126 -3.238 0.171
C -0.966 0.488 1.159
H 2.129 -0.250 -1.294
H 2.836 1.318 -0.949
C 1.908 0.746 -0.903
Cl 2.775 -0.108 1.539
C -1.072 -2.194 0.441
H -0.927 1.532 1.441
H 1.016 -2.007 0.024
C -2.214 -1.535 0.886
C 1.458 0.636 0.545
C 0.122 -1.496 0.355
H 1.256 1.904 -3.301
C 0.186 -0.148 0.709
H -3.068 0.295 1.596
Si 0.625 1.564 -2.012
H 0.139 2.803 -1.368
Cl -3.707 -2.404 0.990

Structure: [SiH3]C[C@H](Cl)c1ccc(Cl)cc1

10
C4H4BrF
H -0.129 -1.220 3.103
F -0.299 -1.408 -1.281
C -0.347 -0.656 0.920
H 0.509 0.879 -1.997
Br 0.276 2.426 -0.074
C -0.470 -0.281 -0.486
H 1.575 0.387 -0.652
H -1.467 0.109 -0.686
C -0.228 -0.955 2.080
C 0.581 0.719 -0.927

Structure: C#C[C@H](F)CBr